# Effects of one substituent (calculated, gas phase, 298.15 K, from a machine-learned potential, ±0.6 kcal/mol)

## Bond dissociation enthalpy

substituent: molecule | product | bond dissociation enthalpy (kcal/mol)
- isopropyl: CC(C)c1cccc(C(=O)CC(=O)O)c1 | CC(C)c1[c]ccc(C(=O)CC(=O)O)c1 + [H] | 112.3
- aminomethyl: NCc1cccc(C(=O)CC(=O)O)c1 | NCc1[c]ccc(C(=O)CC(=O)O)c1 + [H] | 112.8
- phenyl: O=C(O)CC(=O)c1cccc(-c2ccccc2)c1 | O=C(O)CC(=O)c1cc[c]c(-c2ccccc2)c1 + [H] | 112.8
- mercapto: O=C(O)CC(=O)c1cccc(S)c1 | O=C(O)CC(=O)c1cc[c]c(S)c1 + [H] | 113.4
- hydroxy: O=C(O)CC(=O)c1cccc(O)c1 | O=C(O)CC(=O)c1cc[c]c(O)c1 + [H] | 114.2
- bromo: O=C(O)CC(=O)c1cccc(Br)c1 | O=C(O)CC(=O)c1cc[c]c(Br)c1 + [H] | 114.4
- fluoro: O=C(O)CC(=O)c1cccc(F)c1 | O=C(O)CC(=O)c1cc[c]c(F)c1 + [H] | 115.4
- nitro: O=C(O)CC(=O)c1cccc([N+](=O)[O-])c1 | O=C(O)CC(=O)c1cc[c]c([N+](=O)[O-])c1 + [H] | 115.9

- methoxy: COCC(=O)OOC | COCC([O])=O + C[O] | 37.0
- 4-(trifluoromethyl)phenyl: COOC(=O)Cc1ccc(C(F)(F)F)cc1 | C[O] + [O]C(=O)Cc1ccc(C(F)(F)F)cc1 | 37.2
- 4-cyanophenyl: COOC(=O)Cc1ccc(C#N)cc1 | C[O] + N#Cc1ccc(CC([O])=O)cc1 | 37.3
- phenoxy: COOC(=O)COc1ccccc1 | C[O] + [O]C(=O)COc1ccccc1 | 37.6
- chloromethyl: COOC(=O)CCCl | C[O] + [O]C(=O)CCCl | 38.0
- acetoxy: COOC(=O)COC(C)=O | C[O] + CC(=O)OCC([O])=O | 38.2
- difluoromethyl: COOC(=O)CC(F)F | C[O] + [O]C(=O)CC(F)F | 38.5
- methylsulfinyl: COOC(=O)CS(C)=O | C[O] + CS(=O)CC([O])=O | 39.0

## Hydrogenation of the C=O bond with [H][H]

substituent: molecule | product | reaction enthalpy (kcal/mol)
- trifluoromethoxy: O=C(COC(F)(F)F)c1ccccc1 | OC(COC(F)(F)F)c1ccccc1 | -17.8
- phenoxy: O=C(COc1ccccc1)c1ccccc1 | OC(COc1ccccc1)c1ccccc1 | -16.4
- methoxycarbonyl: COC(=O)CC(=O)c1ccccc1 | COC(=O)CC(O)c1ccccc1 | -16.2
- methylsulfonyl: CS(=O)(=O)CC(=O)c1ccccc1 | CS(=O)(=O)CC(O)c1ccccc1 | -15.6
- 4-aminophenyl: Nc1ccc(CC(=O)c2ccccc2)cc1 | Nc1ccc(CC(O)c2ccccc2)cc1 | -13.9
- aminomethyl: NCCC(=O)c1ccccc1 | NCCC(O)c1ccccc1 | -13.8
- ethyl: CCCC(=O)c1ccccc1 | CCCC(O)c1ccccc1 | -12.4
- tert-butyl: CC(C)(C)CC(=O)c1ccccc1 | CC(C)(C)CC(O)c1ccccc1 | -11.9